Proton affinities (computed, gas phase, 298.15 K, from a machine-learned potential, ±1.7 kJ/mol)

**NC(Cl)CO**

| ion formed | atom | proton affinity (kJ/mol) |
| --- | --- | --- |
| [NH3+]C(Cl)CO | N | 868.0 |

**NC(N)CCl**

| ion formed | atom | proton affinity (kJ/mol) |
| --- | --- | --- |
| NC([NH3+])CCl | N | 910.4 |